Computed isomers (isolated molecules, 298.15 K, machine-learned potential, ±0.3 kcal/mol):

C6H5FN2O

isomer,enthalpy above the lowest of these (kcal/mol)
CC(=O)c1cnc(F)cn1,20.4
NC(=O)c1ccnc(F)c1,1.3
NC(=O)c1cc(F)ccn1,0.0

C14H20F3N3O2S

isomer,enthalpy above the lowest of these (kcal/mol)
CC[C@]1(/C=C\c2nnc(CCO)o2)SC[C@H](CN)[C@H]1C(F)(F)F,8.5
CC[C@]1(/C=C/c2nnc(CCO)o2)SC[C@@H](CN)[C@H]1C(F)(F)F,5.0
CC[C@]1(/C=C/c2nnc(CCO)o2)SC[C@H](CN)[C@@H]1C(F)(F)F,3.7
CC[C@]1(/C=C/c2nnc(CCO)o2)SC[C@H](CN)[C@H]1C(F)(F)F,0.0

C7H8F3NO3

isomer,enthalpy above the lowest of these (kcal/mol)
CC(=O)N[C@H]1C[C@@H](C(F)(F)F)C(=O)O1,2.2
CC(=O)N[C@H]1C[C@H](C(F)(F)F)C(=O)O1,0.0